# Computed conformers (gas phase, atoms numbered as in the SMILES, hydrogens last, from a machine-learned potential, ±0.4 kJ/mol)

## CC(=O)N/C=C\C(=O)CO

{"conformer": "1", "shape": "C1-C2-N4-C5 179°; C2-N4-C5-C6 180°; C5-C6-C7-O8 0°; C6-C7-C9-O10 -180°; C7-C9-O10-H19 0°; hydrogen bond N4-H···O8 1.94 Å; hydrogen bond O10-H···O8 2.00 Å", "relative_energy_kj_per_mol": 0.00}
{"conformer": "2", "shape": "C1-C2-N4-C5 1°; C2-N4-C5-C6 -180°; C5-C6-C7-O8 0°; C6-C7-C9-O10 -179°; C7-C9-O10-H19 -1°; hydrogen bond N4-H···O8 1.97 Å; hydrogen bond O10-H···O8 2.00 Å", "relative_energy_kj_per_mol": 12.66}
{"conformer": "3", "shape": "C1-C2-N4-C5 1°; C2-N4-C5-C6 179°; C5-C6-C7-O8 1°; C6-C7-C9-O10 18°; C7-C9-O10-H19 76°; hydrogen bond N4-H···O8 1.94 Å", "relative_energy_kj_per_mol": 27.50}
{"conformer": "4", "shape": "C1-C2-N4-C5 0°; C2-N4-C5-C6 -180°; C5-C6-C7-O8 0°; C6-C7-C9-O10 1°; C7-C9-O10-H19 -179°; hydrogen bond N4-H···O8 1.94 Å", "relative_energy_kj_per_mol": 27.52}
{"conformer": "5", "shape": "C1-C2-N4-C5 -178°; C2-N4-C5-C6 -180°; C5-C6-C7-O8 -180°; C6-C7-C9-O10 179°; C7-C9-O10-H19 1°; hydrogen bond O10-H···O8 1.95 Å", "relative_energy_kj_per_mol": 33.29}

## CC(=O)N/C=C/C(=O)CP(C)C

{"conformer": "1", "shape": "C1-C2-N4-C5 -1°; C2-N4-C5-C6 179°; C5-C6-C7-O8 -3°; C6-C7-C9-P10 95°; C7-C9-P10-C11 -47°", "relative_energy_kj_per_mol": 0.00}
{"conformer": "2", "shape": "C1-C2-N4-C5 1°; C2-N4-C5-C6 -178°; C5-C6-C7-O8 4°; C6-C7-C9-P10 -71°; C7-C9-P10-C11 -170°", "relative_energy_kj_per_mol": 0.36}
{"conformer": "3", "shape": "C1-C2-N4-C5 -177°; C2-N4-C5-C6 180°; C5-C6-C7-O8 -2°; C6-C7-C9-P10 95°; C7-C9-P10-C11 55°", "relative_energy_kj_per_mol": 0.98}
{"conformer": "4", "shape": "C1-C2-N4-C5 177°; C2-N4-C5-C6 178°; C5-C6-C7-O8 -4°; C6-C7-C9-P10 70°; C7-C9-P10-C11 169°", "relative_energy_kj_per_mol": 1.24}
{"conformer": "5", "shape": "C1-C2-N4-C5 -178°; C2-N4-C5-C6 1°; C5-C6-C7-O8 2°; C6-C7-C9-P10 -94°; C7-C9-P10-C11 46°", "relative_energy_kj_per_mol": 1.89}

## CC(=O)N/C=C\C(=O)CP(C)C

{"conformer": "1", "shape": "C1-C2-N4-C5 177°; C2-N4-C5-C6 180°; C5-C6-C7-O8 0°; C6-C7-C9-P10 94°; C7-C9-P10-C11 53°; hydrogen bond N4-H···O8 1.90 Å", "relative_energy_kj_per_mol": 0.00}
{"conformer": "2", "shape": "C1-C2-N4-C5 177°; C2-N4-C5-C6 180°; C5-C6-C7-O8 0°; C6-C7-C9-P10 95°; C7-C9-P10-C11 -45°; hydrogen bond N4-H···O8 1.90 Å", "relative_energy_kj_per_mol": 0.02}
{"conformer": "3", "shape": "C1-C2-N4-C5 -177°; C2-N4-C5-C6 180°; C5-C6-C7-O8 0°; C6-C7-C9-P10 74°; C7-C9-P10-C11 168°; hydrogen bond N4-H···O8 1.90 Å", "relative_energy_kj_per_mol": 1.64}
{"conformer": "4", "shape": "C1-C2-N4-C5 178°; C2-N4-C5-C6 179°; C5-C6-C7-O8 0°; C6-C7-C9-P10 78°; C7-C9-P10-C11 73°; hydrogen bond N4-H···O8 1.91 Å", "relative_energy_kj_per_mol": 1.78}
{"conformer": "5", "shape": "C1-C2-N4-C5 180°; C2-N4-C5-C6 -179°; C5-C6-C7-O8 0°; C6-C7-C9-P10 -95°; C7-C9-P10-C11 74°; hydrogen bond N4-H···O8 1.90 Å", "relative_energy_kj_per_mol": 6.75}

## CC(=O)N/C=C/C(=O)CS(C)(=O)=O

{"conformer": "1", "shape": "C1-C2-N4-C5 2°; C2-N4-C5-C6 173°; C5-C6-C7-O8 168°; C6-C7-C9-S10 87°; C7-C9-S10-C11 54°", "relative_energy_kj_per_mol": 0.00}
{"conformer": "2", "shape": "C1-C2-N4-C5 -178°; C2-N4-C5-C6 180°; C5-C6-C7-O8 -4°; C6-C7-C9-S10 82°; C7-C9-S10-C11 61°", "relative_energy_kj_per_mol": 1.85}
{"conformer": "3", "shape": "C1-C2-N4-C5 -177°; C2-N4-C5-C6 -177°; C5-C6-C7-O8 174°; C6-C7-C9-S10 93°; C7-C9-S10-C11 64°", "relative_energy_kj_per_mol": 2.14}
{"conformer": "4", "shape": "C1-C2-N4-C5 0°; C2-N4-C5-C6 179°; C5-C6-C7-O8 -4°; C6-C7-C9-S10 85°; C7-C9-S10-C11 64°", "relative_energy_kj_per_mol": 3.51}
{"conformer": "5", "shape": "C1-C2-N4-C5 177°; C2-N4-C5-C6 -3°; C5-C6-C7-O8 -1°; C6-C7-C9-S10 -98°; C7-C9-S10-C11 -69°", "relative_energy_kj_per_mol": 8.00}

## CC(=O)NCC(=O)/C=C/C(C)(C)C

{"conformer": "1", "shape": "C1-C2-N4-C5 180°; C2-N4-C5-C6 -180°; N4-C5-C6-O7 0°; C5-C6-C8-C9 0°; C8-C9-C10-C11 -121°", "relative_energy_kj_per_mol": 0.00}
{"conformer": "2", "shape": "C1-C2-N4-C5 180°; C2-N4-C5-C6 -178°; N4-C5-C6-O7 -1°; C5-C6-C8-C9 180°; C8-C9-C10-C11 120°", "relative_energy_kj_per_mol": 0.82}
{"conformer": "3", "shape": "C1-C2-N4-C5 -176°; C2-N4-C5-C6 171°; N4-C5-C6-O7 1°; C5-C6-C8-C9 178°; C8-C9-C10-C11 119°", "relative_energy_kj_per_mol": 0.97}

## CC(=O)NCC(=O)/C=C\C(F)F

{"conformer": "1", "shape": "C1-C2-N4-C5 180°; C2-N4-C5-C6 178°; N4-C5-C6-O7 0°; C5-C6-C8-C9 179°; C8-C9-C10-F11 -124°", "relative_energy_kj_per_mol": 0.00}
{"conformer": "2", "shape": "C1-C2-N4-C5 178°; C2-N4-C5-C6 -179°; N4-C5-C6-O7 1°; C5-C6-C8-C9 175°; C8-C9-C10-F11 109°", "relative_energy_kj_per_mol": 0.09}
{"conformer": "3", "shape": "C1-C2-N4-C5 177°; C2-N4-C5-C6 100°; N4-C5-C6-O7 117°; C5-C6-C8-C9 -177°; C8-C9-C10-F11 146°", "relative_energy_kj_per_mol": 7.22}
{"conformer": "4", "shape": "C1-C2-N4-C5 -172°; C2-N4-C5-C6 69°; N4-C5-C6-O7 24°; C5-C6-C8-C9 54°; C8-C9-C10-F11 142°", "relative_energy_kj_per_mol": 7.79}